Computed bonds broken and formed (isolated molecules, 298.15 K, bond dissociation enthalpies in kJ/mol, ±2 kJ/mol)

Cc1cccc(CCC2CC2)c1 + O (water) → Oc1cccc(CCC2CC2)c1 + C (methane)
Broken: C-C in Cc1cccc(CCC2CC2)c1 430, O-H in O (water) 496
Formed: C-O in Oc1cccc(CCC2CC2)c1 466, C-H in C (methane) 438
ΔH = 926 - 904 = 22 kJ/mol

O=[N+]([O-])CCC(Cl)C1CC1 + O (water) → O=[N+]([O-])CCO + ClCC1CC1 (chloromethylcyclopropane)
Broken: C-C in O=[N+]([O-])CCC(Cl)C1CC1 369, O-H in O (water) 496
Formed: C-O in O=[N+]([O-])CCO 403, C-H in ClCC1CC1 (chloromethylcyclopropane) 399
ΔH = 865 - 802 = 63 kJ/mol